Calculated acidities (isolated molecules, 298.15 K, machine-learned potential, ±2 kJ/mol)

CCOc1nnc(N)s1:

ion formed	atom	deprotonation enthalpy (kJ/mol)
CCOc1nnc([NH-])s1	N	1468.5

CCOc1nnc[nH]1:

ion formed	atom	deprotonation enthalpy (kJ/mol)
CCOc1nnc[n-]1	N	1415.7